Conformers (calculated, gas phase, atoms numbered as in the SMILES, hydrogens last, machine-learned potential, ±0.004 eV):

**COC(=O)c1csc(NC(C)=O)n1**

conformer: shape, ΔE (eV)
1: C1-O2-C3-O4 0°; O2-C3-C5-C6 180°; S7-C8-N9-C10 1°; C8-N9-C10-C11 178°, 0.000
2: C1-O2-C3-O4 0°; O2-C3-C5-C6 0°; S7-C8-N9-C10 1°; C8-N9-C10-C11 178°, 0.014
3: C1-O2-C3-O4 0°; O2-C3-C5-C6 180°; S7-C8-N9-C10 -180°; C8-N9-C10-C11 1°, 0.194
4: C1-O2-C3-O4 0°; O2-C3-C5-C6 0°; S7-C8-N9-C10 -179°; C8-N9-C10-C11 0°, 0.210
5: C1-O2-C3-O4 0°; O2-C3-C5-C6 -180°; S7-C8-N9-C10 0°; C8-N9-C10-C11 0°, 0.229

**CC(=O)Nc1cnoc1NO**

1: C1-C2-N4-C5 -180°; C2-N4-C5-C6 -150°; O8-C9-N10-O11 33°; C9-N10-O11-H18 -112°; hydrogen bond N10-H···O3 1.92 Å, 0.000
2: C1-C2-N4-C5 175°; C2-N4-C5-C6 -135°; O8-C9-N10-O11 -154°; C9-N10-O11-H18 -93°; hydrogen bond O11-H···O3 1.94 Å, 0.029
3: C1-C2-N4-C5 178°; C2-N4-C5-C6 -9°; O8-C9-N10-O11 -160°; C9-N10-O11-H18 -130°; hydrogen bond N4-H···O11 2.24 Å, 0.062
4: C1-C2-N4-C5 179°; C2-N4-C5-C6 -1°; O8-C9-N10-O11 -75°; C9-N10-O11-H18 54°, 0.099

**O/C(=C/[SiH3])CF**

1: H7-O1-C2-C3 0°; O1-C2-C5-F6 180°, 0.000
2: H7-O1-C2-C3 180°; O1-C2-C5-F6 0°, 0.030
3: H7-O1-C2-C3 179°; O1-C2-C5-F6 -180°, 0.140

**C=CC[C@H](C)OOC**

1: C1-C2-C3-C4 117°; C2-C3-C4-C5 -71°; C3-C4-O6-O7 -69°; C4-O6-O7-C8 134°, 0.000
2: C1-C2-C3-C4 119°; C2-C3-C4-C5 -174°; C3-C4-O6-O7 -169°; C4-O6-O7-C8 112°, 0.004
3: C1-C2-C3-C4 -124°; C2-C3-C4-C5 55°; C3-C4-O6-O7 -70°; C4-O6-O7-C8 133°, 0.011
4: C1-C2-C3-C4 120°; C2-C3-C4-C5 -173°; C3-C4-O6-O7 -168°; C4-O6-O7-C8 -132°, 0.014
5: C1-C2-C3-C4 121°; C2-C3-C4-C5 -67°; C3-C4-O6-O7 -169°; C4-O6-O7-C8 -131°, 0.015

**CC/C=N/OC(=O)Cc1ccco1**

1: C1-C2-C3-N4 3°; C3-N4-O5-C6 173°; N4-O5-C6-O7 180°; O5-C6-C8-C9 -69°; C6-C8-C9-C10 -35°, 0.000
2: C1-C2-C3-N4 0°; C3-N4-O5-C6 -175°; N4-O5-C6-O7 2°; O5-C6-C8-C9 -35°; C6-C8-C9-C10 113°, 0.018
3: C1-C2-C3-N4 -119°; C3-N4-O5-C6 -173°; N4-O5-C6-O7 2°; O5-C6-C8-C9 -38°; C6-C8-C9-C10 117°, 0.023
4: C1-C2-C3-N4 -1°; C3-N4-O5-C6 -179°; N4-O5-C6-O7 -3°; O5-C6-C8-C9 -64°; C6-C8-C9-C10 -86°, 0.028
5: C1-C2-C3-N4 -118°; C3-N4-O5-C6 -177°; N4-O5-C6-O7 -3°; O5-C6-C8-C9 -62°; C6-C8-C9-C10 -85°, 0.034

**CC/C=N\OC(=O)Cc1ccco1**

1: C1-C2-C3-N4 -81°; C3-N4-O5-C6 173°; N4-O5-C6-O7 -1°; O5-C6-C8-C9 27°; C6-C8-C9-C10 -110°, 0.000
2: C1-C2-C3-N4 79°; C3-N4-O5-C6 -177°; N4-O5-C6-O7 -1°; O5-C6-C8-C9 -34°; C6-C8-C9-C10 -92°, 0.004
3: C1-C2-C3-N4 80°; C3-N4-O5-C6 -169°; N4-O5-C6-O7 -170°; O5-C6-C8-C9 68°; C6-C8-C9-C10 -119°, 0.038
4: C1-C2-C3-N4 83°; C3-N4-O5-C6 173°; N4-O5-C6-O7 172°; O5-C6-C8-C9 -72°; C6-C8-C9-C10 113°, 0.040